Conformers, computed (isolated molecules, atoms numbered as in the SMILES, hydrogens last, machine-learned potential, ±0.004 eV)

CS[C@@H](O)[C@@H](O)CCC(C)=O:

conformer: shape | ΔE (eV)
- 1: C1-S2-C3-O4 56°; S2-C3-O4-H16 78°; S2-C3-C5-O6 -73°; C3-C5-O6-H18 91°; C3-C5-C7-C8 -179°; hydrogen bond O4-H···O6 2.16 Å; hydrogen bond O6-H···O11 2.09 Å | 0.000
- 2: C1-S2-C3-O4 48°; S2-C3-O4-H16 81°; S2-C3-C5-O6 -70°; C3-C5-O6-H18 61°; C3-C5-C7-C8 172°; hydrogen bond O4-H···O6 2.20 Å | 0.020
- 3: C1-S2-C3-O4 72°; S2-C3-O4-H16 58°; S2-C3-C5-O6 63°; C3-C5-O6-H18 -50°; C3-C5-C7-C8 176° | 0.047
- 4: C1-S2-C3-O4 -59°; S2-C3-O4-H16 -57°; S2-C3-C5-O6 53°; C3-C5-O6-H18 -41°; C3-C5-C7-C8 180° | 0.055
- 5: C1-S2-C3-O4 -61°; S2-C3-O4-H16 -44°; S2-C3-C5-O6 -72°; C3-C5-O6-H18 -50°; C3-C5-C7-C8 173° | 0.056

CS[C@@H](O)[C@@H](O)CCl:

- 1: C1-S2-C3-O4 66°; S2-C3-O4-H13 58°; S2-C3-C5-O6 -176°; C3-C5-O6-H15 43°; C3-C5-C7-Cl8 -62°; hydrogen bond O6-H···O4 2.22 Å | 0.000
- 2: C1-S2-C3-O4 53°; S2-C3-O4-H13 77°; S2-C3-C5-O6 -66°; C3-C5-O6-H15 56°; C3-C5-C7-Cl8 61°; hydrogen bond O4-H···O6 2.27 Å | 0.007
- 3: C1-S2-C3-O4 66°; S2-C3-O4-H13 173°; S2-C3-C5-O6 -179°; C3-C5-O6-H15 170°; C3-C5-C7-Cl8 -174° | 0.022
- 4: C1-S2-C3-O4 -58°; S2-C3-O4-H13 -47°; S2-C3-C5-O6 -71°; C3-C5-O6-H15 -47°; C3-C5-C7-Cl8 64°; hydrogen bond O6-H···O4 2.20 Å | 0.032
- 5: C1-S2-C3-O4 -71°; S2-C3-O4-H13 -45°; S2-C3-C5-O6 48°; C3-C5-O6-H15 69°; C3-C5-C7-Cl8 -68° | 0.040

CS[C@@H](O)[C@H](O)CCl:

- 1: C1-S2-C3-O4 52°; S2-C3-O4-H13 74°; S2-C3-C5-O6 -71°; C3-C5-O6-H15 63°; C3-C5-C7-Cl8 -68°; hydrogen bond O4-H···O6 2.24 Å | 0.000
- 2: C1-S2-C3-O4 71°; S2-C3-O4-H13 42°; S2-C3-C5-O6 -172°; C3-C5-O6-H15 36°; C3-C5-C7-Cl8 54°; hydrogen bond O6-H···O4 2.14 Å | 0.047
- 3: C1-S2-C3-O4 -57°; S2-C3-O4-H13 166°; S2-C3-C5-O6 -175°; C3-C5-O6-H15 -178°; C3-C5-C7-Cl8 177°; hydrogen bond O4-H···O6 2.09 Å | 0.054
- 4: C1-S2-C3-O4 53°; S2-C3-O4-H13 76°; S2-C3-C5-O6 -73°; C3-C5-O6-H15 71°; C3-C5-C7-Cl8 -173°; hydrogen bond O4-H···O6 2.21 Å | 0.055
- 5: C1-S2-C3-O4 -59°; S2-C3-O4-H13 -59°; S2-C3-C5-O6 -179°; C3-C5-O6-H15 43°; C3-C5-C7-Cl8 55°; hydrogen bond O6-H···O4 2.16 Å | 0.058

CS[C@@H](O)[C@@H](O)C[N+](=O)[O-]:

- 1: C1-S2-C3-O4 67°; S2-C3-O4-H15 69°; S2-C3-C5-O6 -66°; C3-C5-O6-H17 -174°; C3-C5-C7-N8 167°; hydrogen bond O6-H···O10 2.11 Å | 0.000
- 2: C1-S2-C3-O4 66°; S2-C3-O4-H15 179°; S2-C3-C5-O6 178°; C3-C5-O6-H17 170°; C3-C5-C7-N8 174°; hydrogen bond O6-H···O10 1.98 Å | 0.025
- 3: C1-S2-C3-O4 66°; S2-C3-O4-H15 63°; S2-C3-C5-O6 -171°; C3-C5-O6-H17 28°; C3-C5-C7-N8 -77°; hydrogen bond O4-H···O9 1.90 Å; hydrogen bond O6-H···O4 2.12 Å | 0.025
- 4: C1-S2-C3-O4 -58°; S2-C3-O4-H15 -65°; S2-C3-C5-O6 53°; C3-C5-O6-H17 -38°; C3-C5-C7-N8 -70° | 0.032
- 5: C1-S2-C3-O4 -58°; S2-C3-O4-H15 -61°; S2-C3-C5-O6 58°; C3-C5-O6-H17 -44°; C3-C5-C7-N8 78° | 0.062

CS[C@@H](O)[C@H](O)C[N+](=O)[O-]:

- 1: C1-S2-C3-O4 -63°; S2-C3-O4-H15 -55°; S2-C3-C5-O6 179°; C3-C5-O6-H17 55°; C3-C5-C7-N8 -171° | 0.000
- 2: C1-S2-C3-O4 54°; S2-C3-O4-H15 70°; S2-C3-C5-O6 -70°; C3-C5-O6-H17 64°; C3-C5-C7-N8 -67° | 0.010
- 3: C1-S2-C3-O4 -54°; S2-C3-O4-H15 160°; S2-C3-C5-O6 -169°; C3-C5-O6-H17 -80°; C3-C5-C7-N8 57°; hydrogen bond O4-H···O6 2.10 Å; hydrogen bond O6-H···O9 1.98 Å | 0.031
- 4: C1-S2-C3-O4 55°; S2-C3-O4-H15 70°; S2-C3-C5-O6 -69°; C3-C5-O6-H17 60°; C3-C5-C7-N8 -85° | 0.036
- 5: C1-S2-C3-O4 -64°; S2-C3-O4-H15 -47°; S2-C3-C5-O6 -79°; C3-C5-O6-H17 -39°; C3-C5-C7-N8 -68°; hydrogen bond O6-H···O4 2.08 Å | 0.051

CS[C@@H](O)[C@@H](O)Cc1ccc(C(F)(F)F)cc1:

- 1: C1-S2-C3-O4 -60°; S2-C3-O4-H22 -55°; S2-C3-C5-O6 55°; C3-C5-O6-H24 -41°; C3-C5-C7-C8 -52° | 0.000
- 2: C1-S2-C3-O4 -60°; S2-C3-O4-H22 -56°; S2-C3-C5-O6 55°; C3-C5-O6-H24 -41°; C3-C5-C7-C8 -52° | 0.001
- 3: C1-S2-C3-O4 50°; S2-C3-O4-H22 79°; S2-C3-C5-O6 -68°; C3-C5-O6-H24 62°; C3-C5-C7-C8 60°; hydrogen bond O4-H···O6 2.23 Å | 0.009
- 4: C1-S2-C3-O4 67°; S2-C3-O4-H22 54°; S2-C3-C5-O6 -177°; C3-C5-O6-H24 38°; C3-C5-C7-C8 -61°; hydrogen bond O6-H···O4 2.17 Å | 0.021
- 5: C1-S2-C3-O4 -59°; S2-C3-O4-H22 -54°; S2-C3-C5-O6 55°; C3-C5-O6-H24 -46°; C3-C5-C7-C8 172° | 0.037